## Isomers, calculated (gas phase, 298.15 K)

### C12H21F3O2SSi (±1.2 kJ/mol)

isomer	relative enthalpy (kJ/mol)
C[C@H]1S[C@@H](C(=O)O)CC[C@H](C(F)(F)F)[C@H]1[Si](C)(C)C	0.0
C[C@H]1S[C@@H](C(=O)O)CC[C@H](C(F)(F)F)[C@@H]1[Si](C)(C)C	1.6
C[C@H]1S[C@H](C(=O)O)CC[C@@H](C(F)(F)F)[C@H]1[Si](C)(C)C	2.5
C[C@H]1S[C@H](C(=O)O)CC[C@H](C(F)(F)F)[C@H]1[Si](C)(C)C	9.7

### C9H14O4 (±1 kJ/mol)

isomer	relative enthalpy (kJ/mol)
C=C[C@H](CCO)O/C=C\CC(=O)O	0.0
C=C[C@H](CCO)O/C=C/CC(=O)O	4.9

### C11H15N3O2S (±1.1 kJ/mol)

isomer	relative enthalpy (kJ/mol)
O=C(N[C@H]1CCCN1)[C@@H]1Cc2cnoc2CS1	0.0
O=C(N[C@H]1CCCN1)[C@H]1Cc2cnoc2CS1	1.1

### C8H9NO3 (±2 kJ/mol)

isomer	relative enthalpy (kJ/mol)
N#C[C@H]1CCC(=O)[C@H](C(=O)O)C1	0.0
N#C[C@H]1C[C@H](C(=O)O)CCC1=O	4.0
N#C[C@H]1CC[C@H](CC(=O)O)C1=O	4.7
N#CC[C@H]1CC[C@H](C(=O)O)C1=O	7.9
CC#C[C@H]1C(=O)NC(=O)[C@@H]1OC	176.5
C#C[C@H]1C[C@H]([N+](=O)[O-])CCC1=O	453.2
C#C[C@H]1CCC(=O)[C@H]([N+](=O)[O-])C1	459.0
CC#C[C@H]1CC[C@H]([N+](=O)[O-])C1=O	465.9